Calculated proton affinities (gas phase, 298.15 K, from a machine-learned potential, ±2 kJ/mol)

O=C(O)CC=Cc1ccc(F)cc1

ion formed	atom	proton affinity (kJ/mol)
OC(=[OH+])CC=Cc1ccc(F)cc1	O	823

CC(=O)c1cccc(S(=O)(=O)NCF)c1

ion formed	atom	proton affinity (kJ/mol)
CC(=[OH+])c1cccc(S(=O)(=O)NCF)c1	O	836
CC(=O)c1cccc(S(=O)(=[OH+])NCF)c1	O	801